**Computed enthalpies of isomers (isolated molecules, 298.15 K)**

**C10H11ClO2 (±0.01 eV)**

isomer: enthalpy above the lowest of these (eV)
OC/C=C(\O)Cc1ccc(Cl)cc1: 0.000
OC/C=C(/O)Cc1ccc(Cl)cc1: 0.156

**C10H18O2Si (±0.01 eV)**

C=C/C=C(\C(=O)COC)[Si](C)(C)C: 0.000
C=C/C=C(/C(=O)COC)[Si](C)(C)C: 0.011

**C6H9NO4 (±0.009 eV)**

CC(=O)N[C@@H]1O[C@@H]1OC(C)=O: 0.000
CC(=O)N[C@@H]1O[C@H]1OC(C)=O: 0.043

**C14H19N3O4 (±0.04 eV)**

COC(=O)[C@@H]1C[C@@H]2[C@@H](CCC[C@H]2C(=O)Nc2c[nH]cn2)O1: 0.000
CC(=O)N[C@@H]1C[C@@H]2CCO[C@@H]2[C@H](NC(=O)c2cc[nH]c2)O1: 0.131
COC(=O)c1ccccc1[C@@H](O)[C@H]1CN[C@H](/C=N\O)NC1: 2.446
CC(=O)[C@@]12CC[C@]1(C(=O)C[C@@H](C)c1cc(N)[nH]n1)COO2: 4.222
CN[C@@]1(/C=C/c2ccccc2[N+](=O)[O-])OCC[C@H]1NCO: 4.542

**C12H10ClN (±0.03 eV)**

Clc1ccncc1Cc1ccccc1: 0.000
Clc1cncc(Cc2ccccc2)c1: 0.052

**C11H21F2N3O3 (±0.013 eV)**

ON[C@@H]1CC[C@@H](O)CN1C[C@@H]1N[C@@H](O)C[C@H]1C(F)F: 0.000
ON[C@@H]1CC[C@@H](O)CN1C[C@@H]1N[C@H](O)C[C@H]1C(F)F: 0.049
ON[C@@H]1CC[C@@H](O)CN1C[C@H]1N[C@@H](O)C[C@@H]1C(F)F: 0.079
ON[C@@H]1CC[C@@H](O)CN1C[C@@H]1N[C@@H](O)C[C@@H]1C(F)F: 0.110

**C11H23BN6O4S2 (±0.015 eV)**

CC[C@@]1(C)C[C@]([C@@H](SC)[C@H](B(O)OC)n2cnnn2)(S(N)(=O)=O)N1: 0.000
CC[C@@]1(C)C[C@@]([C@@H](SC)[C@H](B(O)OC)n2cnnn2)(S(N)(=O)=O)N1: 0.070
CC[C@@]1(C)C[C@@]([C@H](SC)[C@H](B(O)OC)n2cnnn2)(S(N)(=O)=O)N1: 0.175

**C7H11NO4 (±0.02 eV)**

COC(=O)[C@@H]1C[C@H](C(N)=O)CO1: 0.000
O=C1CC[C@@H](CO)C[C@H]1[N+](=O)[O-]: 3.076
O=C1[C@@H](CCO)CC[C@@H]1[N+](=O)[O-]: 3.141
CO[C@@H]1CCC(=O)[C@@H]([N+](=O)[O-])C1: 3.404